Calculated geometry (gas phase, Å, at the energy minimum)

N[C@@H]([C@]12CCC[C@@H]1NCN2)S(N)(=O)=O, C7H16N4O2S

Rotational constants (GHz): 0.946, 0.587, 0.551

30
N[C@@H]([C@]12CCC[C@@H]1NCN2)S(N)(=O)=O
C 0.0844 0.3599 0.7297
C -0.3691 1.5337 -0.1315
N 0.7420 1.8565 -0.9999
H -1.0020 -1.3909 0.0100
H -1.9016 0.4858 -1.2502
H 1.3953 -3.4221 -1.8420
H -2.9314 1.4205 1.4206
C 1.8884 1.6404 -0.1029
H 2.1991 2.5880 0.3384
H -0.8327 1.2185 2.4789
C -1.8131 1.2366 -0.4679
C -2.2956 0.6937 0.9190
H -0.1530 -3.1533 -2.4237
H 1.6202 -1.5876 1.2630
H 0.7815 1.2254 -1.7881
H -0.4065 2.3601 0.5924
S 0.7264 -1.3311 -1.5123
H 0.7134 -2.8959 0.7796
H 2.7146 1.2128 -0.6623
H -1.1078 -0.5202 2.3590
H -2.8924 -0.2085 0.7938
N 0.6834 -1.9385 1.0995
H 1.5118 1.2181 1.8901
H -2.3698 2.1177 -0.7777
N 1.4744 0.7127 1.0153
O 2.1377 -1.0959 -1.5012
O -0.1193 -0.6905 -2.4796
C -1.0233 0.3986 1.7851
C 0.0357 -1.0813 0.1498
N 0.5091 -2.9631 -1.6847

N[C@@H]([C@]12CCC[C@H]1NCN2)S(N)(=O)=O, C7H16N4O2S

Rotational constants (GHz): 1.147, 0.488, 0.436

30
N[C@@H]([C@]12CCC[C@H]1NCN2)S(N)(=O)=O
C -0.4948 1.6867 -1.8252
C 1.0571 1.3110 1.5982
H 1.3711 2.6138 0.0900
C 1.3328 0.7052 -0.6103
N 0.3975 -2.1300 -1.0432
H 1.0967 0.5586 -2.7369
H 0.6274 -3.0936 -0.8370
H 1.6281 0.5116 2.0730
C 0.9826 1.3168 -1.9616
N -0.2576 0.7759 1.2207
H -2.0502 0.6440 -0.6354
C -1.0829 0.4727 -1.1027
H 1.0225 -1.5598 0.8432
H -0.4364 -2.1452 -1.6164
N 1.7387 1.7135 0.3776
H -1.1147 -0.6864 2.7386
H 2.1042 -0.0597 -0.6858
S -1.2123 -2.1559 1.0964
C -0.0171 0.0898 -0.0647
H 0.9613 2.1353 2.3007
H -0.9792 1.8822 -2.7798
N -0.9080 -1.6737 2.6355
O -1.0233 -3.5768 1.0918
H -0.8790 1.5569 1.0425
H -1.3947 -2.2758 3.2870
H -1.2228 -0.3289 -1.8267
H 1.6332 2.1547 -2.2113
H -0.6096 2.5882 -1.2173
C 0.1667 -1.4105 0.1830
O -2.4373 -1.6205 0.5760

N[C@@H]([C@H]1CCCNC1)[N+](=O)[O-], C6H13N3O2

Rotational constants (GHz): 2.114, 0.764, 0.736

24
N[C@@H]([C@H]1CCCNC1)[N+](=O)[O-]
C 0.4928 -0.5486 0.6292
O 2.8562 0.4348 1.9821
H 1.9179 -0.0797 -0.9413
H 0.4284 0.7411 2.3558
H -0.0735 1.8286 -0.3081
H 1.0776 -1.6233 -1.1195
H -1.9637 -0.1329 -2.4029
N -0.0223 0.1087 -1.6835
H -1.3088 -0.9701 1.7544
H -2.1435 0.4777 -0.0411
C 0.6244 0.8262 1.2876
O 2.5516 2.0654 0.5875
H -0.8478 -2.2003 0.5923
N 2.1527 1.1470 1.2819
H 0.0728 2.7565 1.0657
C -1.2983 -0.6056 -1.6819
C 0.9498 -0.5697 -0.8297
C -1.9013 -0.5542 -0.2872
H 1.1652 -1.1978 1.1912
C -0.9262 -1.1201 0.7434
N -0.1511 1.8429 0.7017
H -1.1666 -1.6566 -1.9833
H 0.3403 0.1617 -2.6256
H -2.8265 -1.1318 -0.2686

N[C@@H]([C@@H]1COC[C@H](C(=O)O)C1)C(F)(F)F, C8H12F3NO3

Rotational constants (GHz): 1.311, 0.283, 0.263

27
N[C@@H]([C@@H]1COC[C@H](C(=O)O)C1)C(F)(F)F
H -1.3933 -0.7588 0.5382
C -0.7611 0.0199 0.1044
O 2.7869 -1.7728 -1.5722
H -0.0136 -1.3104 -1.4314
H -0.9634 1.2535 1.8896
H -1.8310 0.2034 -1.7283
C 1.7290 -0.5022 1.4335
C -2.9902 1.1795 -0.3000
F -2.9218 2.0398 0.7269
H 2.3453 0.3139 1.0328
H 0.7469 -2.2529 0.7360
H 0.4311 1.6551 0.8632
C -1.6184 0.8406 -0.8672
O 3.2257 -2.7565 0.3912
C -0.1839 0.8367 1.2583
F -3.6395 0.0940 0.1320
N -0.9204 2.0172 -1.3513
H -0.8729 2.7327 -0.6382
H -1.4010 2.4159 -2.1453
H 0.9638 0.1226 -1.1769
C 0.3811 -0.6435 -0.6634
H 2.3078 -1.0528 2.1695
C 2.4846 -1.9769 -0.4266
F -3.7593 1.7547 -1.2346
O 0.6081 0.0246 2.1069
H 3.9751 -3.0635 -0.1345
C 1.2843 -1.4136 0.2871

N[C@@H]([C@H]1COC[C@@H](C(=O)O)C1)C(F)(F)F, C8H12F3NO3

Rotational constants (GHz): 0.980, 0.341, 0.293

27
N[C@@H]([C@H]1COC[C@@H](C(=O)O)C1)C(F)(F)F
H -2.7116 -0.3866 -2.2686
C -1.3566 0.3208 1.2735
H 4.0784 -1.7561 0.1446
H 0.2023 -1.2606 -0.3796
H -2.1330 1.0581 1.4732
O 3.4395 -1.0328 0.1756
F 0.1574 1.0231 -2.8733
C 0.6038 -0.2708 -0.1434
C 0.4604 -0.7067 2.3182
F -0.4863 2.8386 -1.9023
H -1.2136 -0.9930 -2.0704
C 2.4764 -1.4135 1.0404
H 1.8776 0.5863 1.3589
H 0.0130 -1.6934 2.1574
F -1.7999 1.8220 -3.2736
H -1.8307 -0.6525 1.1062
H -2.3655 1.3931 -0.8531
C 1.3966 -0.3755 1.1663
H 0.9919 -0.7233 3.2660
O 2.5030 -2.4710 1.6146
H -0.1344 1.7076 0.2286
C -0.8932 1.6311 -2.3048
O -0.5460 0.2796 2.4305
H 1.2657 0.0290 -0.9530
C -0.5496 0.7150 0.0393
C -1.4909 0.8169 -1.1652
N -1.9548 -0.4853 -1.6060

N[C@@H]([C@H]1COC[C@H](C(=O)O)C1)C(F)(F)F, C8H12F3NO3

Rotational constants (GHz): 1.205, 0.339, 0.308

27
N[C@@H]([C@H]1COC[C@H](C(=O)O)C1)C(F)(F)F
C 2.1174 -0.6336 1.1127
C 1.8561 0.7331 0.4884
C -2.5823 -1.1938 -1.0161
C 0.8324 0.5994 -0.6319
H 1.2957 0.0415 -1.4515
H -2.1714 1.5095 -1.1483
H -0.8456 -0.8986 -2.1487
H 2.8013 1.1148 0.0929
H 0.4689 -2.1359 -0.2099
H 2.7812 -0.5620 1.9692
N -1.7367 0.9544 -1.8749
H -0.8369 -1.9649 0.9754
H -0.9330 0.4536 0.5770
O 0.4012 2.3872 1.4971
F -2.2684 -2.4819 -0.8228
F -3.2087 -0.7620 0.0840
C 1.4058 1.7260 1.5352
C -1.3606 -0.3472 -1.3570
H 1.9332 2.4668 3.1644
H -2.3963 0.8676 -2.6350
O 2.2931 1.8186 2.5464
O 0.9133 -1.2025 1.5766
H 0.5538 1.5752 -1.0184
H 2.5746 -1.2857 0.3582
C -0.4156 -0.1569 -0.1667
C 0.0051 -1.4559 0.5182
F -3.4774 -1.1670 -2.0145